Conformers (calculated, isolated molecules, atoms numbered as in the SMILES, hydrogens last, ±0.4 kJ/mol):

CC(C)/C=C\C=C\N

| conformer | shape | energy above the lowest (kJ/mol) |
| --- | --- | --- |
| 1 | C1-C2-C4-C5 118°; C4-C5-C6-C7 180°; C6-C7-N8-H20 -151° | 0.00 |
| 2 | C1-C2-C4-C5 -63°; C4-C5-C6-C7 180°; C6-C7-N8-H20 151° | 11.74 |
| 3 | C1-C2-C4-C5 115°; C4-C5-C6-C7 -180°; C6-C7-N8-H20 -19° | 14.05 |

CS(=O)(=O)/C=C/C=C/N

| conformer | shape | energy above the lowest (kJ/mol) |
| --- | --- | --- |
| 1 | C1-S2-C5-C6 -111°; C5-C6-C7-C8 179°; C7-C8-N9-H17 17° | 0.00 |
| 2 | C1-S2-C5-C6 113°; C5-C6-C7-C8 -23°; C7-C8-N9-H17 13° | 13.61 |
| 3 | C1-S2-C5-C6 108°; C5-C6-C7-C8 18°; C7-C8-N9-H17 -154° | 15.25 |

18
CS(=O)(=O)/C=C/C=C/N conformer 1, 0.00 kJ/mol
C -2.0293 0.8086 -2.4878
S -1.2725 1.6908 -1.1552
O -2.1885 1.6707 -0.0498
O -0.8080 2.9401 -1.6859
C 0.1158 0.7226 -0.7472
C 0.1533 0.0565 0.4180
C 1.2635 -0.7236 0.8898
C 1.2076 -1.3477 2.0839
N 2.1719 -2.1692 2.6074
H -2.3536 -0.1641 -2.1308
H -1.3151 0.7152 -3.3013
H -2.8807 1.4085 -2.8014
H 0.9305 0.7516 -1.4580
H -0.7205 0.1274 1.0578
H 2.1498 -0.8049 0.2715
H 0.3164 -1.2545 2.6918
H 3.0872 -2.1280 2.1954
H 2.1723 -2.2999 3.6016

18
CS(=O)(=O)/C=C/C=C/N conformer 2, 13.61 kJ/mol
C 2.2616 0.3299 2.2834
S 1.9636 -0.7723 0.9340
O 1.8730 -2.0965 1.4795
O 2.9262 -0.4756 -0.0879
C 0.3802 -0.3142 0.3681
C 0.2331 0.2420 -0.8440
C -1.0232 0.5548 -1.4952
C -2.1840 -0.0569 -1.1929
N -3.4164 0.2632 -1.7098
H 1.4758 0.2061 3.0234
H 3.2219 0.0380 2.7030
H 2.2983 1.3482 1.9085
H -0.4342 -0.5576 1.0373
H 1.1436 0.4660 -1.3883
H -1.0025 1.2928 -2.2876
H -2.2011 -0.8560 -0.4622
H -3.4252 0.8673 -2.5134
H -4.0905 -0.4792 -1.7561

18
CS(=O)(=O)/C=C/C=C/N conformer 3, 15.25 kJ/mol
C -0.8455 2.9733 0.1651
S -1.2248 1.6184 1.2359
O -2.6543 1.5385 1.3262
O -0.4309 1.7717 2.4214
C -0.6651 0.2193 0.3593
C 0.4295 -0.4381 0.7724
C 1.0185 -1.6160 0.1694
C 0.7640 -2.0201 -1.0899
N 1.2285 -3.1760 -1.6660
H -1.3423 2.8212 -0.7892
H -1.2364 3.8628 0.6545
H 0.2316 3.0415 0.0464
H -1.2999 -0.0846 -0.4619
H 0.9119 -0.0511 1.6627
H 1.7185 -2.1800 0.7731
H 0.1134 -1.4361 -1.7288
H 1.3168 -3.1842 -2.6653
H 1.9664 -3.6604 -1.1854

CS(=O)(=O)/C=C/C=C\N

| conformer | shape | energy above the lowest (kJ/mol) |
| --- | --- | --- |
| 1 | C1-S2-C5-C6 112°; C5-C6-C7-C8 -179°; C7-C8-N9-H17 18° | 0.00 |
| 2 | C1-S2-C5-C6 -113°; C5-C6-C7-C8 178°; C7-C8-N9-H17 160° | 0.79 |
| 3 | C1-S2-C5-C6 -110°; C5-C6-C7-C8 25°; C7-C8-N9-H17 158° | 5.50 |

18
CS(=O)(=O)/C=C/C=C\N conformer 1, 0.00 kJ/mol
C 1.4649 -2.5329 1.2206
S 1.4233 -1.6673 -0.3195
O 1.5406 -2.6464 -1.3608
O 2.3649 -0.5862 -0.2337
C -0.1849 -0.9974 -0.3837
C -0.3602 0.3308 -0.2954
C -1.6261 1.0032 -0.4033
C -1.7709 2.3453 -0.3370
N -0.7855 3.2720 -0.1081
H 2.4415 -3.0096 1.2704
H 1.3401 -1.8225 2.0321
H 0.6803 -3.2844 1.2258
H -0.9829 -1.7062 -0.5583
H 0.5395 0.9170 -0.1416
H -2.5169 0.4097 -0.5459
H -2.7612 2.7707 -0.4235
H 0.1700 2.9919 -0.2400
H -0.9765 4.2125 -0.3980

18
CS(=O)(=O)/C=C/C=C\N conformer 2, 0.79 kJ/mol
C -2.9633 -0.3017 1.0769
S -1.9249 -1.1017 -0.1087
O -2.2421 -2.5000 -0.0753
O -2.0266 -0.3660 -1.3379
C -0.3170 -0.8941 0.5313
C 0.5654 -0.1129 -0.1125
C 1.9329 0.0833 0.2846
C 2.8134 0.8478 -0.3997
N 2.5952 1.5017 -1.5837
H -3.9837 -0.4568 0.7331
H -2.7228 0.7567 1.1057
H -2.8200 -0.7690 2.0474
H -0.0841 -1.4774 1.4119
H 0.1948 0.3839 -1.0031
H 2.2899 -0.4151 1.1735
H 3.8257 0.9381 -0.0308
H 3.2157 2.2545 -1.8126
H 1.6513 1.6289 -1.9002

18
CS(=O)(=O)/C=C/C=C\N conformer 3, 5.50 kJ/mol
C 1.1955 -2.6423 0.8391
S -0.4035 -1.9332 0.5866
O -1.0298 -2.6626 -0.4788
O -1.0418 -1.8292 1.8667
C -0.0604 -0.3273 -0.0050
C -0.3192 0.7446 0.7649
C -0.1792 2.1359 0.3996
C -0.2270 2.6433 -0.8518
N -0.3741 1.9450 -2.0254
H 1.0235 -3.6711 1.1476
H 1.7112 -2.0875 1.6171
H 1.7461 -2.6185 -0.0975
H 0.3685 -0.2967 -0.9966
H -0.6768 0.5348 1.7675
H -0.0964 2.8486 1.2061
H -0.1302 3.7124 -0.9814
H -0.7227 2.4771 -2.8023
H -0.7836 1.0269 -1.9562

CS(=O)(=O)/C=C\C=C/N

| conformer | shape | energy above the lowest (kJ/mol) |
| --- | --- | --- |
| 1 | C1-S2-C5-C6 77°; C5-C6-C7-C8 -175°; C7-C8-N9-H17 -159° | 0.00 |
| 2 | C1-S2-C5-C6 76°; C5-C6-C7-C8 -173°; C7-C8-N9-H17 163° | 0.53 |
| 3 | C1-S2-C5-C6 42°; C5-C6-C7-C8 39°; C7-C8-N9-H17 180°; hydrogen bond N9-H···O4 1.85 Å | 4.09 |

18
CS(=O)(=O)/C=C\C=C/N conformer 1, 0.00 kJ/mol
C 1.1829 -0.1754 -2.3740
S 2.0016 -0.5231 -0.8458
O 3.3896 -0.2021 -1.0063
O 1.6095 -1.8454 -0.4491
C 1.3306 0.6612 0.2569
C 0.1088 0.5823 0.8196
C -0.8706 -0.4610 0.6705
C -2.1114 -0.4012 1.2046
N -2.6769 0.6417 1.8975
H 1.5595 -0.9034 -3.0895
H 1.4309 0.8341 -2.6882
H 0.1116 -0.2951 -2.2339
H 1.9920 1.4961 0.4350
H -0.1525 1.4234 1.4547
H -0.6015 -1.3523 0.1271
H -2.7840 -1.2330 1.0465
H -3.4526 0.4131 2.4907
H -2.0675 1.3399 2.2840

18
CS(=O)(=O)/C=C\C=C/N conformer 2, 0.53 kJ/mol
C 0.7620 -0.7502 2.3801
S 1.7641 -1.0154 0.9474
O 2.5280 -2.2099 1.1589
O 2.4289 0.2242 0.6631
C 0.5957 -1.3757 -0.3072
C -0.1861 -0.4618 -0.9143
C -0.2118 0.9622 -0.7069
C -1.1274 1.7776 -1.2780
N -2.1440 1.4221 -2.1292
H 1.4492 -0.5088 3.1882
H 0.0888 0.0815 2.1882
H 0.2136 -1.6607 2.6030
H 0.5400 -2.4280 -0.5443
H -0.8681 -0.8661 -1.6562
H 0.5558 1.4144 -0.0998
H -1.0555 2.8423 -1.1039
H -2.8849 2.0860 -2.2500
H -2.4484 0.4662 -2.1392

18
CS(=O)(=O)/C=C\C=C/N conformer 3, 4.09 kJ/mol
C 1.8195 0.5272 0.4755
S 0.5477 0.3483 1.6838
O 0.8837 1.1557 2.8183
O 0.3408 -1.0662 1.8894
C -0.8631 1.0838 0.9630
C -1.3391 1.0055 -0.2966
C -1.0007 0.2398 -1.4766
C -0.6141 -1.0561 -1.6196
N -0.3605 -1.9930 -0.6831
H 1.5134 0.0432 -0.4483
H 2.0025 1.5865 0.3231
H 2.6949 0.0381 0.8970
H -1.3186 1.7627 1.6704
H -2.1509 1.7048 -0.4754
H -1.2493 0.7300 -2.4070
H -0.5358 -1.4228 -2.6350
H -0.0872 -2.9074 -0.9813
H -0.2832 -1.7800 0.3025

CS(=O)(=O)/C=C\C=C\N

| conformer | shape | energy above the lowest (kJ/mol) |
| --- | --- | --- |
| 1 | C1-S2-C5-C6 -86°; C5-C6-C7-C8 179°; C7-C8-N9-H17 -159° | 0.00 |
| 2 | C1-S2-C5-C6 176°; C5-C6-C7-C8 180°; C7-C8-N9-H17 -157° | 10.45 |
| 3 | C1-S2-C5-C6 -59°; C5-C6-C7-C8 -24°; C7-C8-N9-H17 14° | 16.11 |
| 4 | C1-S2-C5-C6 157°; C5-C6-C7-C8 28°; C7-C8-N9-H17 21° | 22.51 |

18
CS(=O)(=O)/C=C\C=C\N conformer 1, 0.00 kJ/mol
C 2.0763 -0.2780 1.7569
S 2.0737 0.6027 0.2228
O 2.0099 -0.3807 -0.8224
O 3.1571 1.5413 0.2589
C 0.5912 1.5235 0.2762
C -0.6181 1.0740 -0.1146
C -0.9730 -0.2076 -0.6558
C -2.2599 -0.4752 -0.9630
N -2.7305 -1.6752 -1.4256
H 1.2036 -0.9249 1.7913
H 2.0720 0.4344 2.5766
H 2.9911 -0.8669 1.7666
H 0.7274 2.5198 0.6699
H -1.4384 1.7775 -0.0043
H -0.1993 -0.9410 -0.8334
H -3.0238 0.2760 -0.8023
H -3.6049 -1.6720 -1.9159
H -2.0544 -2.3277 -1.7817

18
CS(=O)(=O)/C=C\C=C\N conformer 2, 10.45 kJ/mol
C -2.7493 0.4174 -1.9393
S -1.5541 0.6100 -0.6533
O -2.2244 0.4275 0.6036
O -0.8529 1.8430 -0.8811
C -0.4774 -0.7405 -0.9475
C 0.6386 -0.9377 -0.2232
C 1.1233 -0.1171 0.8513
C 2.2640 -0.4360 1.4954
N 2.7778 0.2290 2.5792
H -3.2640 -0.5309 -1.8127
H -2.2537 0.4816 -2.9037
H -3.4440 1.2445 -1.8151
H -0.7777 -1.4127 -1.7376
H 1.2367 -1.8079 -0.4732
H 0.5609 0.7607 1.1429
H 2.8254 -1.3132 1.1971
H 3.7618 0.1375 2.7495
H 2.4092 1.1448 2.7677

18
CS(=O)(=O)/C=C\C=C\N conformer 3, 16.11 kJ/mol
C 0.9036 -1.5181 -1.1776
S -0.8375 -1.5338 -0.8775
O -1.4499 -2.3634 -1.8737
O -1.0286 -1.8500 0.5137
C -1.3465 0.1038 -1.2215
C -0.9279 1.2532 -0.6530
C -0.0195 1.5521 0.4312
C 0.3129 0.7356 1.4564
N 1.2047 1.0611 2.4406
H 1.0723 -1.3231 -2.2322
H 1.2621 -2.5083 -0.9051
H 1.3690 -0.7588 -0.5539
H -2.0557 0.1242 -2.0363
H -1.3439 2.1396 -1.1213
H 0.3706 2.5638 0.4399
H -0.1118 -0.2556 1.5353
H 1.4806 2.0228 2.5310
H 1.1456 0.5549 3.3039

18
CS(=O)(=O)/C=C\C=C\N conformer 4, 22.51 kJ/mol
C 2.0879 1.5780 1.5453
S 0.9542 0.3504 0.9714
O 1.6442 -0.4707 0.0177
O 0.3778 -0.2830 2.1280
C -0.2515 1.3377 0.1768
C -1.0982 0.9453 -0.7954
C -1.3221 -0.3581 -1.3710
C -1.1185 -1.5206 -0.7168
N -1.3603 -2.7635 -1.2340
H 2.4970 2.1148 0.6944
H 1.5797 2.2452 2.2358
H 2.8705 1.0273 2.0613
H -0.2782 2.3535 0.5464
H -1.7079 1.7425 -1.2088
H -1.7334 -0.3833 -2.3728
H -0.8081 -1.5242 0.3193
H -1.3985 -2.8516 -2.2338
H -0.9345 -3.5398 -0.7639

CS/C=C\C=C/N

| conformer | shape | energy above the lowest (kJ/mol) |
| --- | --- | --- |
| 1 | C1-S2-C3-C4 157°; C3-C4-C5-C6 173°; C5-C6-N7-H15 -24° | 0.00 |
| 2 | C1-S2-C3-C4 -157°; C3-C4-C5-C6 -175°; C5-C6-N7-H15 -154° | 0.58 |
| 3 | C1-S2-C3-C4 -178°; C3-C4-C5-C6 -175°; C5-C6-N7-H15 23° | 0.61 |
| 4 | C1-S2-C3-C4 175°; C3-C4-C5-C6 48°; C5-C6-N7-H15 -25° | 5.32 |

16
CS/C=C\C=C/N conformer 1, 0.00 kJ/mol
C -3.3998 0.2434 -0.9043
S -1.8730 1.0219 -0.3495
C -1.0185 -0.4006 0.1986
C 0.3212 -0.4807 0.3068
C 1.2549 0.5443 -0.0990
C 2.5796 0.5065 0.1413
N 3.2643 -0.5073 0.7979
H -3.2156 -0.4095 -1.7534
H -3.8589 -0.3162 -0.0923
H -4.0709 1.0441 -1.2044
H -1.6438 -1.2289 0.5068
H 0.7146 -1.4057 0.7122
H 0.8715 1.3895 -0.6533
H 3.2137 1.2931 -0.2427
H 2.7187 -1.0623 1.4348
H 4.1421 -0.2316 1.2006

16
CS/C=C\C=C/N conformer 2, 0.58 kJ/mol
C 2.6206 0.7745 -2.2244
S 1.9197 -0.3165 -0.9745
C 0.2435 0.1659 -1.0874
C -0.6570 -0.0035 -0.1005
C -0.3625 -0.5221 1.2150
C -1.2805 -0.7715 2.1689
N -2.6581 -0.6645 2.0404
H 2.1194 0.6310 -3.1791
H 2.5517 1.8145 -1.9171
H 3.6668 0.5000 -2.3313
H -0.0609 0.5688 -2.0451
H -1.6789 0.2710 -0.3359
H 0.6709 -0.7243 1.4591
H -0.9580 -1.1554 3.1265
H -3.1492 -0.4832 2.8977
H -2.9875 -0.0849 1.2877

16
CS/C=C\C=C/N conformer 3, 0.61 kJ/mol
C 2.8950 0.7934 -1.9139
S 1.4901 1.2571 -0.8880
C 0.8005 -0.3275 -0.6264
C -0.3280 -0.5535 0.0718
C -1.1427 0.4703 0.6841
C -2.2138 0.2298 1.4650
N -2.7330 -1.0184 1.7802
H 3.5639 0.1300 -1.3713
H 2.5628 0.3221 -2.8355
H 3.4254 1.7106 -2.1556
H 1.3494 -1.1499 -1.0655
H -0.6413 -1.5872 0.1550
H -0.8886 1.5049 0.4998
H -2.7836 1.0594 1.8592
H -2.0908 -1.7891 1.7101
H -3.2653 -1.0521 2.6310

16
CS/C=C\C=C/N conformer 4, 5.32 kJ/mol
C 1.8085 0.5719 -2.2311
S 0.3350 0.0852 -1.3158
C 0.6742 0.8876 0.2016
C -0.1537 0.9435 1.2592
C -1.4630 0.3208 1.4114
C -1.7929 -0.9578 1.1409
N -0.9530 -1.9777 0.7419
H 1.8550 1.6534 -2.3283
H 2.7067 0.1976 -1.7468
H 1.7262 0.1276 -3.2196
H 1.6292 1.3960 0.2381
H 0.1819 1.5643 2.0827
H -2.2349 0.9235 1.8704
H -2.8084 -1.2771 1.3345
H -0.1026 -1.7090 0.2722
H -1.4083 -2.7498 0.2887